Conformers of C1CCCC(NC[C@H]2CN[C@@H]3CCSCC[C@H]23)CC1 (computed, gas phase, atoms numbered as in the SMILES, hydrogens last, ±0.4 kJ/mol):

conformer	shape	relative energy (kJ/mol)
1	C4-C5-N6-C7 -78°; C5-N6-C7-C8 -174°; N6-C7-C8-C9 67°	0.0
2	C4-C5-N6-C7 -174°; C5-N6-C7-C8 175°; N6-C7-C8-C9 179°	4.0
3	C4-C5-N6-C7 178°; C5-N6-C7-C8 67°; N6-C7-C8-C9 58°	5.2
4	C4-C5-N6-C7 81°; C5-N6-C7-C8 -179°; N6-C7-C8-C9 -179°	9.4
5	C4-C5-N6-C7 -64°; C5-N6-C7-C8 -175°; N6-C7-C8-C9 178°	10.1